# Conformers (calculated, gas phase, atoms numbered as in the SMILES, hydrogens last, from a machine-learned potential, ±0.004 eV)

## N=C(CC1CC1)OCC1CCC1

conformer	shape	ΔE (eV)
1	N1-C2-C3-C4 -9°; C2-C3-C4-C5 151°; N1-C2-O7-C8 -1°; C2-O7-C8-C9 177°; O7-C8-C9-C10 -71°	0.000
2	N1-C2-C3-C4 -9°; C2-C3-C4-C5 151°; N1-C2-O7-C8 -2°; C2-O7-C8-C9 180°; O7-C8-C9-C10 172°	0.000
3	N1-C2-C3-C4 -11°; C2-C3-C4-C5 82°; N1-C2-O7-C8 0°; C2-O7-C8-C9 175°; O7-C8-C9-C10 -71°	0.015
4	N1-C2-C3-C4 96°; C2-C3-C4-C5 150°; N1-C2-O7-C8 -2°; C2-O7-C8-C9 -179°; O7-C8-C9-C10 172°	0.044
5	N1-C2-C3-C4 -118°; C2-C3-C4-C5 81°; N1-C2-O7-C8 1°; C2-O7-C8-C9 178°; O7-C8-C9-C10 -52°	0.061

## CC(=O)Oc1cncc(CO)c1

conformer	shape	ΔE (eV)
1	C1-C2-O4-C5 -179°; C2-O4-C5-C6 -124°; C8-C9-C10-O11 146°; C9-C10-O11-H20 -59°	0.000
2	C1-C2-O4-C5 180°; C2-O4-C5-C6 126°; C8-C9-C10-O11 125°; C9-C10-O11-H20 -60°	0.005
3	C1-C2-O4-C5 -180°; C2-O4-C5-C6 -66°; C8-C9-C10-O11 132°; C9-C10-O11-H20 -59°	0.015
4	C1-C2-O4-C5 179°; C2-O4-C5-C6 64°; C8-C9-C10-O11 158°; C9-C10-O11-H20 173°	0.049

## COC(=O)[C@@](N)(O)CNC(C)=O

conformer	shape	ΔE (eV)
1	C1-O2-C3-O4 -9°; O2-C3-C5-N6 46°; C3-C5-N6-H16 -49°; C3-C5-O7-H18 9°; C3-C5-C8-N9 -61°; hydrogen bond O7-H···O4 2.02 Å	0.000
2	C1-O2-C3-O4 -8°; O2-C3-C5-N6 53°; C3-C5-N6-H16 -63°; C3-C5-O7-H18 -11°; C3-C5-C8-N9 -63°; hydrogen bond O7-H···O4 2.09 Å	0.027
3	C1-O2-C3-O4 -3°; O2-C3-C5-N6 158°; C3-C5-N6-H16 156°; C3-C5-O7-H18 120°; C3-C5-C8-N9 176°; hydrogen bond O7-H···O12 1.89 Å	0.029
4	C1-O2-C3-O4 2°; O2-C3-C5-N6 70°; C3-C5-N6-H16 163°; C3-C5-O7-H18 -23°; C3-C5-C8-N9 -178°; hydrogen bond O7-H···O4 2.11 Å	0.073
5	C1-O2-C3-O4 -1°; O2-C3-C5-N6 -103°; C3-C5-N6-H16 -172°; C3-C5-O7-H18 -63°; C3-C5-C8-N9 177°	0.123

## O/N=C(/CCF)c1ccco1

conformer	shape	ΔE (eV)
1	H12-O1-N2-C3 -179°; N2-C3-C4-C5 103°; C3-C4-C5-F6 177°; N2-C3-C7-C8 -1°	0.000
2	H12-O1-N2-C3 180°; N2-C3-C4-C5 0°; C3-C4-C5-F6 180°; N2-C3-C7-C8 1°	0.001
3	H12-O1-N2-C3 -180°; N2-C3-C4-C5 110°; C3-C4-C5-F6 -64°; N2-C3-C7-C8 -5°	0.014
4	H12-O1-N2-C3 -178°; N2-C3-C4-C5 90°; C3-C4-C5-F6 64°; N2-C3-C7-C8 -8°	0.044
5	H12-O1-N2-C3 -178°; N2-C3-C4-C5 -10°; C3-C4-C5-F6 -71°; N2-C3-C7-C8 0°	0.051

## COc1ccc(CC(=O)/C=C/NC(C)=O)cc1

conformer	shape	ΔE (eV)
1	C1-O2-C3-C4 1°; C5-C6-C7-C8 122°; C6-C7-C8-O9 101°; C7-C8-C10-C11 -1°; C10-C11-N12-C13 -180°	0.000
2	C1-O2-C3-C4 180°; C5-C6-C7-C8 119°; C6-C7-C8-O9 99°; C7-C8-C10-C11 -1°; C10-C11-N12-C13 179°	0.006
3	C1-O2-C3-C4 -180°; C5-C6-C7-C8 112°; C6-C7-C8-O9 119°; C7-C8-C10-C11 -179°; C10-C11-N12-C13 -179°	0.030
4	C1-O2-C3-C4 0°; C5-C6-C7-C8 62°; C6-C7-C8-O9 -122°; C7-C8-C10-C11 177°; C10-C11-N12-C13 179°	0.031
5	C1-O2-C3-C4 179°; C5-C6-C7-C8 118°; C6-C7-C8-O9 124°; C7-C8-C10-C11 -178°; C10-C11-N12-C13 180°	0.040

## C[Si](C)(C)C(=O)CC(=O)Cc1ccccc1

conformer	shape	ΔE (eV)
1	C1-Si2-C5-O6 30°; Si2-C5-C7-C8 157°; C5-C7-C8-O9 128°; C7-C8-C10-C11 -32°; C8-C10-C11-C12 110°	0.000
2	C1-Si2-C5-O6 -21°; Si2-C5-C7-C8 62°; C5-C7-C8-O9 -86°; C7-C8-C10-C11 -93°; C8-C10-C11-C12 92°	0.005
3	C1-Si2-C5-O6 55°; Si2-C5-C7-C8 -59°; C5-C7-C8-O9 -9°; C7-C8-C10-C11 -81°; C8-C10-C11-C12 98°	0.015
4	C1-Si2-C5-O6 90°; Si2-C5-C7-C8 173°; C5-C7-C8-O9 118°; C7-C8-C10-C11 -37°; C8-C10-C11-C12 -73°	0.024
5	C1-Si2-C5-O6 120°; Si2-C5-C7-C8 97°; C5-C7-C8-O9 -106°; C7-C8-C10-C11 66°; C8-C10-C11-C12 78°	0.027